# Enthalpies of isomers, calculated (isolated molecules, 298.15 K)

## C12H13FO (±3 kJ/mol)

isomer: ΔH relative to the lowest isomer listed (kJ/mol)
- COc1ccc([C@H]2CCC=C2F)cc1: 0.0
- C=C(C)/C=C/OCc1ccc(F)cc1: 41.1

## C7H12O4S (±0.9 kJ/mol)

- CC(=O)O[C@H](CC=O)C[S@](C)=O: 0.0
- CC(=O)O[C@H](CC=O)C[S@@](C)=O: 2.9

## C4H9BO4Si (±0.8 kJ/mol)

- O=C(/C=C\[SiH3])OCB(O)O: 0.0
- O=C(/C=C/[SiH3])OCB(O)O: 5.9

## C10H20N2O2 (±1 kJ/mol)

- OCCN1CC[C@H](NC[C@H]2CCO2)C1: 0.0
- OCCN1CC[C@H](NC[C@@H]2CCO2)C1: 2.4